Enthalpies of homolysis of NN1CCOC(C=O)C1 (computed, gas phase, 298.15 K, some bonds left out, ±0.5 kcal/mol)

| bond | radicals formed | enthalpy of homolysis (kcal/mol) |
| --- | --- | --- |
| N-N | amino radical ([NH2]) + O=CC1C[N]CCO1 | 64.4 |
| C-C | NN1C[CH]OCC1 + formyl radical ([CH]=O) | 80.3 |
| N-H | [NH]N1CCOC(C=O)C1 + hydrogen atom ([H]) | 82.6 |
| C-H | NN1[CH]COC(C=O)C1 + hydrogen atom ([H]) | 94.3 |
| C-H | NN1C[CH]OC(C=O)C1 + hydrogen atom ([H]) | 97.7 |
| C-H | NN1CCOC([C]=O)C1 + hydrogen atom ([H]) | 90.2 |
| C-H | NN1[CH]C(C=O)OCC1 + hydrogen atom ([H]) | 93.7 |